Vibrations, calculated (isolated molecules, harmonic):

CC(=C=O)CN, C4H7NO

Frequencies (harmonic, cm-1): 82, 160, 169, 198, 258, 333, 455, 528, 674, 732, 874, 884, 1011, 1052, 1100, 1162, 1229, 1358, 1382, 1419, 1435, 1487, 1493, 1519, 1666, 2175, 3026, 3042, 3086, 3098, 3128, 3504, 3591
Zero-point energy: 283 kJ/mol
Entropy at 298.15 K (vibrations below 60 cm^-1 counted as 60): 346.7 J/(mol K)
Rotational constants (GHz): 5.573, 2.389, 1.835

O=Cc1ccc(-c2ccc(F)cc2)o1, C11H7FO2

Frequencies (harmonic, cm-1): 22, 61, 91, 125, 208, 220, 248, 280, 376, 376, 416, 444, 518, 540, 623, 627, 643, 681, 731, 765, 811, 828, 833, 856, 894, 939, 961, 979, 995, 1004, 1033, 1040, 1088, 1117, 1179, 1245, 1249, 1272, 1305, 1316, 1329, 1386, 1426, 1455, 1523, 1578, 1623, 1644, 1663, 1740, 2964, 3197, 3211, 3221, 3224, 3264, 3277
Zero-point energy: 399 kJ/mol
Entropy at 298.15 K (vibrations below 60 cm^-1 counted as 60): 440.4 J/(mol K)
Rotational constants (GHz): 2.622, 0.294, 0.265

Cl/C=C/CCc1ccccc1, C10H11Cl

Frequencies (harmonic, cm-1): 24, 34, 78, 121, 154, 247, 290, 348, 395, 411, 448, 501, 572, 629, 710, 763, 767, 797, 832, 858, 887, 921, 949, 970, 986, 1004, 1019, 1031, 1050, 1066, 1111, 1172, 1184, 1199, 1224, 1237, 1280, 1316, 1332, 1352, 1367, 1375, 1487, 1489, 1495, 1534, 1633, 1655, 1683, 3034, 3041, 3082, 3092, 3163, 3166, 3173, 3186, 3195, 3208, 3210
Zero-point energy: 476 kJ/mol
Entropy at 298.15 K (vibrations below 60 cm^-1 counted as 60): 428.6 J/(mol K)
Rotational constants (GHz): 1.403, 0.570, 0.460

Cl/C=C\CCc1ccccc1, C10H11Cl

Frequencies (harmonic, cm-1): 12, 35, 56, 107, 200, 233, 326, 357, 411, 486, 503, 565, 584, 629, 712, 729, 758, 764, 787, 851, 860, 929, 953, 974, 987, 1005, 1011, 1019, 1050, 1079, 1104, 1169, 1178, 1199, 1215, 1233, 1279, 1326, 1340, 1354, 1369, 1392, 1487, 1490, 1497, 1533, 1632, 1654, 1679, 3040, 3043, 3093, 3109, 3165, 3166, 3172, 3186, 3195, 3207, 3227
Zero-point energy: 477 kJ/mol
Entropy at 298.15 K (vibrations below 60 cm^-1 counted as 60): 426.9 J/(mol K)
Rotational constants (GHz): 2.614, 0.401, 0.378